# Proton affinities, computed (isolated molecules, 298.15 K, ±0.4 kcal/mol)

## NCC(Cl)CCCO

| ion formed | atom | proton affinity (kcal/mol) |
| --- | --- | --- |
| [NH3+]CC(Cl)CCCO | N | 228.4 |

## OC(Cl)CCCF

| ion formed | atom | proton affinity (kcal/mol) |
| --- | --- | --- |
| [OH2+]C(Cl)CCCF | O | 190.5 |

## OCC(Cl)CCCl

| ion formed | atom | proton affinity (kcal/mol) |
| --- | --- | --- |
| [OH2+]CC(Cl)CCCl | O | 192.6 |